## Bond strengths (calculated, isolated molecules, 298.15 K, ±2 kJ/mol)

### C#Cc1cccc(NC(=O)CCl)c1

{"bond": "C-C", "radicals_formed": "[C]#C + O=C(CCl)Nc1c[c]ccc1", "bond_dissociation_enthalpy_kj_per_mol": 584}
{"bond": "C-H", "radicals_formed": "[C]#Cc1cccc(NC(=O)CCl)c1 + hydrogen atom ([H])", "bond_dissociation_enthalpy_kj_per_mol": 548}
{"bond": "C-H", "radicals_formed": "C#Cc1[c]ccc(NC(=O)CCl)c1 + hydrogen atom ([H])", "bond_dissociation_enthalpy_kj_per_mol": 480}
{"bond": "C-H", "radicals_formed": "C#Cc1[c]c(NC(=O)CCl)ccc1 + hydrogen atom ([H])", "bond_dissociation_enthalpy_kj_per_mol": 480}
{"bond": "C-H", "radicals_formed": "C#Cc1cc[c]c(NC(=O)CCl)c1 + hydrogen atom ([H])", "bond_dissociation_enthalpy_kj_per_mol": 476}
{"bond": "C-N", "radicals_formed": "C#Cc1c[c]ccc1 + [NH]C(=O)CCl", "bond_dissociation_enthalpy_kj_per_mol": 474}
{"bond": "C-H", "radicals_formed": "C#Cc1c[c]cc(NC(=O)CCl)c1 + hydrogen atom ([H])", "bond_dissociation_enthalpy_kj_per_mol": 473}
{"bond": "N-H", "radicals_formed": "C#Cc1cccc([N]C(=O)CCl)c1 + hydrogen atom ([H])", "bond_dissociation_enthalpy_kj_per_mol": 415}
{"bond": "C-H", "radicals_formed": "C#Cc1cccc(NC(=O)[CH]Cl)c1 + hydrogen atom ([H])", "bond_dissociation_enthalpy_kj_per_mol": 390}
{"bond": "C-N", "radicals_formed": "C#Cc1cccc([NH])c1 + O=[C]CCl", "bond_dissociation_enthalpy_kj_per_mol": 359}
{"bond": "C-C", "radicals_formed": "C#Cc1cccc(N[C]=O)c1 + [CH2]Cl", "bond_dissociation_enthalpy_kj_per_mol": 357}
{"bond": "C-Cl", "radicals_formed": "C#Cc1cccc(NC([CH2])=O)c1 + chlorine atom ([Cl])", "bond_dissociation_enthalpy_kj_per_mol": 333}

### NC(=O)c1c[nH]c2cc(C=O)ccc12

{"bond": "C-H", "radicals_formed": "NC(=O)c1[c][nH]c2cc(C=O)ccc12 + hydrogen atom ([H])", "bond_dissociation_enthalpy_kj_per_mol": 495}
{"bond": "C-H", "radicals_formed": "NC(=O)c1c[nH]c2[c]c(C=O)ccc12 + hydrogen atom ([H])", "bond_dissociation_enthalpy_kj_per_mol": 479}
{"bond": "C-H", "radicals_formed": "NC(=O)c1c[nH]c2cc(C=O)[c]cc12 + hydrogen atom ([H])", "bond_dissociation_enthalpy_kj_per_mol": 476}
{"bond": "C-H", "radicals_formed": "NC(=O)c1c[nH]c2cc(C=O)c[c]c12 + hydrogen atom ([H])", "bond_dissociation_enthalpy_kj_per_mol": 466}
{"bond": "C-C", "radicals_formed": "N[C]=O + O=Cc1ccc2[c]c[nH]c2c1", "bond_dissociation_enthalpy_kj_per_mol": 456}
{"bond": "N-H", "radicals_formed": "[NH]C(=O)c1c[nH]c2cc(C=O)ccc12 + hydrogen atom ([H])", "bond_dissociation_enthalpy_kj_per_mol": 455}
{"bond": "C-C", "radicals_formed": "NC(=O)c1c[nH]c2c[c]ccc12 + formyl radical ([CH]=O)", "bond_dissociation_enthalpy_kj_per_mol": 421}
{"bond": "C-N", "radicals_formed": "amino radical ([NH2]) + O=[C]c1c[nH]c2cc(C=O)ccc12", "bond_dissociation_enthalpy_kj_per_mol": 404}
{"bond": "N-H", "radicals_formed": "NC(=O)C1=C[N]c2cc(C=O)ccc21 + hydrogen atom ([H])", "bond_dissociation_enthalpy_kj_per_mol": 394}
{"bond": "C-H", "radicals_formed": "NC(=O)c1c[nH]c2cc([C]=O)ccc12 + hydrogen atom ([H])", "bond_dissociation_enthalpy_kj_per_mol": 380}